# Calculated isomers of C6H10O4S (gas phase, 298.15 K, machine-learned potential, ±0.5 kcal/mol)

isomer,enthalpy above the lowest of these (kcal/mol)
CS(=O)(=O)C/C=C\C(=O)CO,0.0
CS(=O)(=O)CC(=O)/C=C/CO,2.7
C[S@](=O)/C(O)=C/C(=O)CCO,2.8